Conformers (calculated, isolated molecules, atoms numbered as in the SMILES, hydrogens last, ±0.004 eV)

**C(/C=C\C1CC1)=C/C=C/c1ccco1**

conformer: shape, ΔE (eV)
- 1: C7-C1-C2-C3 -50°; C2-C3-C4-C5 -157°; C1-C7-C8-C9 176°; C8-C9-C10-C11 -179°, 0.000
- 2: C7-C1-C2-C3 -180°; C2-C3-C4-C5 -78°; C1-C7-C8-C9 -180°; C8-C9-C10-C11 -180°, 0.010
- 3: C7-C1-C2-C3 -179°; C2-C3-C4-C5 -147°; C1-C7-C8-C9 -179°; C8-C9-C10-C11 -1°, 0.064
- 4: C7-C1-C2-C3 -48°; C2-C3-C4-C5 -113°; C1-C7-C8-C9 174°; C8-C9-C10-C11 -180°, 0.107
- 5: C7-C1-C2-C3 -172°; C2-C3-C4-C5 -69°; C1-C7-C8-C9 37°; C8-C9-C10-C11 -178°, 0.157

**C(/C=C\c1ccco1)=C/C=C/C1CC1**

- 1: C9-C1-C2-C3 180°; C2-C3-C4-C5 180°; C1-C9-C10-C11 180°; C10-C11-C12-C13 -89°, 0.000
- 2: C9-C1-C2-C3 169°; C2-C3-C4-C5 -22°; C1-C9-C10-C11 179°; C10-C11-C12-C13 86°, 0.032
- 3: C9-C1-C2-C3 171°; C2-C3-C4-C5 -24°; C1-C9-C10-C11 179°; C10-C11-C12-C13 30°, 0.044
- 4: C9-C1-C2-C3 -51°; C2-C3-C4-C5 -9°; C1-C9-C10-C11 171°; C10-C11-C12-C13 88°, 0.101
- 5: C9-C1-C2-C3 171°; C2-C3-C4-C5 179°; C1-C9-C10-C11 -38°; C10-C11-C12-C13 -48°, 0.156

**C(=C/C1CC1)/C=C/C=C/c1ccco1**

- 1: C1-C2-C3-C4 -76°; C2-C1-C6-C7 -179°; C6-C7-C8-C9 180°; C8-C9-C10-C11 179°, 0.000
- 2: C1-C2-C3-C4 -36°; C2-C1-C6-C7 180°; C6-C7-C8-C9 -180°; C8-C9-C10-C11 -180°, 0.049
- 3: C1-C2-C3-C4 -146°; C2-C1-C6-C7 -179°; C6-C7-C8-C9 180°; C8-C9-C10-C11 0°, 0.052
- 4: C1-C2-C3-C4 158°; C2-C1-C6-C7 37°; C6-C7-C8-C9 180°; C8-C9-C10-C11 179°, 0.056
- 5: C1-C2-C3-C4 -75°; C2-C1-C6-C7 -178°; C6-C7-C8-C9 22°; C8-C9-C10-C11 -178°, 0.139